Calculated conformers of C#C[C@@H]1NC[C@](N)(O)S1 (isolated molecules, atoms numbered as in the SMILES, hydrogens last, ±0.4 kJ/mol)

conformer: shape | ΔE (kJ/mol)
- 1: C5-C6-N7-H15 63°; C5-C6-O8-H17 -174° | 0.00
- 2: C5-C6-N7-H15 69°; C5-C6-O8-H17 -109° | 2.13
- 3: C5-C6-N7-H15 -78°; C5-C6-O8-H17 -67° | 3.36
- 4: C5-C6-N7-H15 168°; C5-C6-O8-H17 -146° | 4.89
- 5: C5-C6-N7-H15 72°; C5-C6-O8-H17 168° | 10.94